Computed bond strengths (isolated molecules, 298.15 K, ±0.02 eV)

**O=C1CC(S)CCN1Cl**

bond: radicals formed | bond dissociation enthalpy (eV)
C-H: O=C1CC(S)[CH]CN1Cl + hydrogen atom, [H] | 4.297
C-H: O=C1[CH]C(S)CCN1Cl + hydrogen atom, [H] | 4.092
C-H: O=C1C[C](S)CCN1Cl + hydrogen atom, [H] | 4.053
C-H: O=C1CC(S)C[CH]N1Cl + hydrogen atom, [H] | 4.039
S-H: O=C1CC([S])CCN1Cl + hydrogen atom, [H] | 3.819
C-S: O=C1C[CH]CCN1Cl + sulfanyl radical, [SH] | 3.200
Cl-N: O=C1CC(S)CC[N]1 + chlorine atom, [Cl] | 2.740

**O=C1CC(S)CCN1F**

C-H: O=C1CC(S)[CH]CN1F + hydrogen atom, [H] | 4.326
C-H: O=C1CC(S)C[CH]N1F + hydrogen atom, [H] | 4.107
C-H: O=C1[CH]C(S)CCN1F + hydrogen atom, [H] | 4.079
C-H: O=C1C[C](S)CCN1F + hydrogen atom, [H] | 4.033
S-H: O=C1CC([S])CCN1F + hydrogen atom, [H] | 3.816
C-S: O=C1C[CH]CCN1F + sulfanyl radical, [SH] | 3.189
F-N: O=C1CC(S)CC[N]1 + fluorine atom, [F] | 3.107